**Computed torsional energies of C[C@@H](F)C1CC1 (isolated molecules, the rest relaxed at each angle, atoms numbered as in the SMILES, hydrogens last, machine-learned potential, ±0.4 kJ/mol)**

| C1-C2-C4-C5 angle (degrees) | torsional energy (kJ/mol) |
| --- | --- |
| 0 | 12 |
| 30 | 19 |
| 60 | 8 |
| 90 | 0 |
| 120 | 6 |
| 150 | 14 |
| 180 | 7 |
| 210 | 2 |
| 240 | 11 |
| 270 | 16 |
| 300 | 8 |
| 330 | 6 |